Electron affinities of radicals (computed, isolated molecules, 298.15 K, machine-learned potential, ±1.9 kJ/mol)

radical,anion,electron affinity (kJ/mol)
[O]C(=O)C1CCC1CO,O=C([O-])C1CCC1CO,379
O=C(O)[C]1CCC1CO,O=C(O)[C-]1CCC1CO,191
[O]C(=O)C1CCC1S,O=C([O-])C1CCC1S,354
O=C(O)[C]1CCC1S,O=C(O)[C-]1CCC1S,187
O=C(O)C1CCC1[S],O=C(O)C1CCC1[S-],281
O=C[C]1CCC1,O=C[C-]1CCC1,147
O=C[C]1CCC1C(F)F,O=C[C-]1CCC1C(F)F,193